Heats of reaction (computed, isolated molecules, 298.15 K, ±0.4 to 1 kcal/mol)

| reaction | heat of reaction (kcal/mol) |
| --- | --- |
| CSCP + ClCl ⇌ PCSCCl + Cl | -27.6 |
| CSCP + OO ⇌ CS(=O)CP + O | -52.8 |
| COc1ccc(C=COCN)cc1 + ClCl ⇌ COc1ccc(C=COCN)cc1Cl + Cl | -26.3 |
| COc1ccc(C=COCN)cc1 + C=CC=C ⇌ COc1ccc(C2CC=CCC2OCN)cc1 | -35.2 |
| Oc1ccc2nc(C(F)(F)F)[nH]c2c1 + ClCl ⇌ Oc1ccc2nc(C(F)(F)F)[nH]c2c1Cl + Cl | -29.8 |
| Oc1ccc2nc(C(F)(F)F)[nH]c2c1 + C ⇌ Cc1nc2ccc(O)cc2[nH]1 + FC(F)F | -1.1 |
| NCCC=CCC(N)=O + O ⇌ N + NCCC=CCC(=O)O | 2.1 |
| NCCC=CCC(N)=O + Br ⇌ NCCC(Br)CCC(N)=O | -15.4 |
| C#CCOCC(C)=O + CN ⇌ C#CCOCC(C)=NC + O | -0.8 |
| C#CCOCC(C)=O + C#N ⇌ C#CCOCC(C)(O)C#N | -13.1 |
| O=C(O)c1cccc(CO)n1 ⇌ O=Cc1cccc(C(=O)O)n1 + [H][H] | 17.1 |
| O=C(O)c1cccc(CO)n1 + C ⇌ Cc1cccc(CO)n1 + O=CO | 6.9 |
| O=CCC(=O)C=O + [H][H] ⇌ O=CCC(O)C=O | -21.6 |
| O=CCC(=O)C=O + OO ⇌ O=CCC(=O)C(=O)O + O | -87.3 |
| Fc1cccc(NCc2ccccc2)c1 + ClCl ⇌ Fc1cc(NCc2ccccc2)ccc1Cl + Cl | -26.6 |
| Fc1cccc(NCc2ccccc2)c1 + O[N+](=O)[O-] ⇌ O=[N+]([O-])c1c(F)cccc1NCc1ccccc1 + O | -25.3 |
| CC(=O)NCC(C)CCc1ccccc1 + ClCl ⇌ CC(=O)NCC(C)CCc1cccc(Cl)c1 + Cl | -29.1 |
| CC(=O)NCC(C)CCc1ccccc1 + ClCl ⇌ CC(=O)NCC(C)CCc1ccc(Cl)cc1 + Cl | -29.6 |
| CON1CCN(S(C)(=O)=O)CC1 + ClCl ⇌ CON1CCN(S(C)(=O)=O)CC1Cl + Cl | -31.1 |
| CON1CCN(S(C)(=O)=O)CC1 + ClCl ⇌ CS(=O)(=O)N1CCN(OCCl)CC1 + Cl | -30.8 |
| C[Si](C)(C)C1CCC1N + [H][H] ⇌ CCC(N)C[Si](C)(C)C | -34.2 |
| C[Si](C)(C)C1CCC1N + ClCl ⇌ C[Si](C)(CCl)C1CCC1N + Cl | -26.3 |
| O=C(C=CCCl)OCc1ccc(Cl)cc1 + O ⇌ O=C(CC(O)CCl)OCc1ccc(Cl)cc1 | -12.9 |
| O=C(C=CCCl)OCc1ccc(Cl)cc1 + O ⇌ O=C(C=CCO)OCc1ccc(Cl)cc1 + Cl | 5.2 |